Calculated enthalpies of homolysis of COC(=O)c1ccc2ccc(Cl)nc2c1 (gas phase, 298.15 K, ±3 kJ/mol):

bond: radicals formed | enthalpy of homolysis (kJ/mol)
- C-O: [CH3] + [O]C(=O)c1ccc2ccc(Cl)nc2c1 | 370
- C-Cl: COC(=O)c1ccc2cc[c]nc2c1 + [Cl] | 386
- C-H: [CH2]OC(=O)c1ccc2ccc(Cl)nc2c1 + [H] | 416
- C-O: C[O] + O=[C]c1ccc2ccc(Cl)nc2c1 | 422
- C-C: CO[C]=O + Clc1ccc2cc[c]cc2n1 | 450
- C-H: COC(=O)c1ccc2[c]cc(Cl)nc2c1 + [H] | 473
- C-H: COC(=O)c1c[c]c2ccc(Cl)nc2c1 + [H] | 474
- C-H: COC(=O)c1ccc2c[c]c(Cl)nc2c1 + [H] | 480
- C-H: COC(=O)c1[c]cc2ccc(Cl)nc2c1 + [H] | 480
- C-H: COC(=O)c1[c]c2nc(Cl)ccc2cc1 + [H] | 486